Computed conformers of N[C@@H]1CCC[C@@H]2C[C@H](C/C=N/O)CCNC[C@@]21CCO (gas phase, atoms numbered as in the SMILES, hydrogens last, from a machine-learned potential, ±0.4 kJ/mol):

| conformer | shape | energy above the lowest (kJ/mol) |
| --- | --- | --- |
| 1 | H21-N1-C2-C3 -172°; C7-C8-C9-C10 57°; C8-C9-C10-N11 103°; C10-N11-O12-H37 -179°; C16-C17-C18-C19 -170°; N1 on C2 equatorial; C7 on C6 equatorial; C16 on C17 axial; C18 on C17 equatorial; hydrogen bond N1-H···O20 2.24 Å | 0.00 |
| 2 | H21-N1-C2-C3 142°; C7-C8-C9-C10 168°; C8-C9-C10-N11 111°; C10-N11-O12-H37 -179°; C16-C17-C18-C19 -65°; N1 on C2 equatorial; C7 on C6 equatorial; C16 on C17 axial; C18 on C17 equatorial; hydrogen bond N1-H···O20 2.23 Å; hydrogen bond O20-H···N15 2.22 Å | 0.84 |
| 3 | H21-N1-C2-C3 39°; C7-C8-C9-C10 166°; C8-C9-C10-N11 -6°; C10-N11-O12-H37 179°; C16-C17-C18-C19 -53°; N1 on C2 equatorial; C7 on C6 equatorial; C16 on C17 axial; C18 on C17 equatorial | 6.30 |
| 4 | H21-N1-C2-C3 35°; C7-C8-C9-C10 68°; C8-C9-C10-N11 12°; C10-N11-O12-H37 175°; C16-C17-C18-C19 -54°; N1 on C2 equatorial; C7 on C6 equatorial; C16 on C17 axial; C18 on C17 equatorial | 6.33 |
| 5 | H21-N1-C2-C3 38°; C7-C8-C9-C10 -70°; C8-C9-C10-N11 -111°; C10-N11-O12-H37 179°; C16-C17-C18-C19 -55°; N1 on C2 equatorial; C7 on C6 equatorial; C16 on C17 axial; C18 on C17 equatorial | 10.04 |